**Tautomers (calculated, gas phase, 298.15 K, ±0.3 to 0.7 kcal/mol)**

tautomer A                      tautomer B                  ΔH (A to B) (kcal/mol)  ΔG (A to B) (kcal/mol)  B at equilibrium (%)
O=S(=O)(N=c1cccc[nH]1)c1ccccn1  O=S(=O)(Nc1ccccn1)c1ccccn1  -2.7                    -2.9                    >99
N=CC(O)C1CO1                    NCC(=O)C1CO1                -5.9                    -6.8                    >99
NC=C(O)C1CO1                    NCC(=O)C1CO1                -3.9                    -4.9                    >99
NCC(O)=C1CO1                    NCC(=O)C1CO1                -20.9                   -21.5                   >99
CSC=C(O)CCCO                    CSCC(=O)CCCO                -11.4                   -11.2                   >99
CSCC(O)=CCCO                    CSCC(=O)CCCO                -10.0                   -9.8                    >99